Isomers of C16H16N4, calculated (gas phase, 298.15 K, ±0.3 kcal/mol):

| isomer | ΔH relative to the lowest isomer listed (kcal/mol) |
| --- | --- |
| C(#C[C@@H]1NCC[C@@H]1/N=C/c1cc[nH]n1)c1ccccc1 | 0.0 |
| C(#C[C@@H]1NCC[C@H]1/N=C/c1cc[nH]n1)c1ccccc1 | 0.8 |
| C(#C[C@@H]1NCC[C@H]1/N=C\c1cc[nH]n1)c1ccccc1 | 5.1 |
| C(#C[C@@H]1NCC[C@@H]1/N=C\c1cc[nH]n1)c1ccccc1 | 5.7 |